**Enthalpies of isomers (calculated, isolated molecules, 298.15 K, machine-learned potential, ±0.2 kcal/mol)**

**C8H13NO**

isomer: enthalpy above the lowest of these (kcal/mol)
C=C(C)[C@H]1C(=O)N[C@@H]1CC: 0.0
C=C(C)[C@H]1C(=O)N[C@H]1CC: 1.1

**C8H9NO2**

C=C(CO/C=C\C#N)C(C)=O: 0.0
C=C(CO/C=C/C#N)C(C)=O: 0.1

**C15H14F3NO2**

FC(F)(F)O[C@]12NCOC[C@H]1C[C@H]2C#Cc1ccccc1: 0.0
FC(F)(F)O[C@]12NCOC[C@H]1C[C@@H]2C#Cc1ccccc1: 6.7
FC(F)(F)O[C@]12NCOC[C@@H]1C[C@H]2C#Cc1ccccc1: 15.6
FC(F)(F)O[C@]12NCOC[C@@H]1C[C@@H]2C#Cc1ccccc1: 17.0

**C9H13NO2S**

C#C[C@H]1CCC[C@](S)([N+](=O)[O-])CC1: 0.0
C#C[C@H]1CCC[C@@](S)([N+](=O)[O-])CC1: 0.0